**Calculated bond dissociation enthalpy by substituent (isolated molecules, 298.15 K, machine-learned potential, ±3 kJ/mol)**

{"substituent": "formyl", "molecule": "Nc1cccc2ccc(C=O)cc12", "product": "Nc1cc[c]c2ccc(C=O)cc12 + [H]", "bond_dissociation_enthalpy_kj_per_mol": 477.9}
{"substituent": "methylthio", "molecule": "CSc1ccc2cccc(N)c2c1", "product": "CSc1ccc2[c]ccc(N)c2c1 + [H]", "bond_dissociation_enthalpy_kj_per_mol": 477.1}
{"substituent": "cyano", "molecule": "N#Cc1ccc2cccc(N)c2c1", "product": "N#Cc1ccc2[c]ccc(N)c2c1 + [H]", "bond_dissociation_enthalpy_kj_per_mol": 478.3}
{"substituent": "ethyl", "molecule": "CCc1ccc2cccc(N)c2c1", "product": "CCc1ccc2[c]ccc(N)c2c1 + [H]", "bond_dissociation_enthalpy_kj_per_mol": 476.4}
{"substituent": "H", "molecule": "Nc1cccc2ccccc12", "product": "Nc1cc[c]c2ccccc12 + [H]", "bond_dissociation_enthalpy_kj_per_mol": 476.6}
{"substituent": "hydroxy", "molecule": "Nc1cccc2ccc(O)cc12", "product": "Nc1cc[c]c2ccc(O)cc12 + [H]", "bond_dissociation_enthalpy_kj_per_mol": 476.3}
{"substituent": "aminomethyl", "molecule": "NCc1ccc2cccc(N)c2c1", "product": "NCc1ccc2[c]ccc(N)c2c1 + [H]", "bond_dissociation_enthalpy_kj_per_mol": 476.4}
{"substituent": "nitro", "molecule": "Nc1cccc2ccc([N+](=O)[O-])cc12", "product": "Nc1cc[c]c2ccc([N+](=O)[O-])cc12 + [H]", "bond_dissociation_enthalpy_kj_per_mol": 478.7}
{"substituent": "tert-butyl", "molecule": "CC(C)(C)c1ccc2cccc(N)c2c1", "product": "CC(C)(C)c1ccc2[c]ccc(N)c2c1 + [H]", "bond_dissociation_enthalpy_kj_per_mol": 476.5}
{"substituent": "fluoro", "molecule": "Nc1cccc2ccc(F)cc12", "product": "Nc1cc[c]c2ccc(F)cc12 + [H]", "bond_dissociation_enthalpy_kj_per_mol": 477.0}
{"substituent": "bromo", "molecule": "Nc1cccc2ccc(Br)cc12", "product": "Nc1cc[c]c2ccc(Br)cc12 + [H]", "bond_dissociation_enthalpy_kj_per_mol": 477.5}
{"substituent": "hydroxymethyl", "molecule": "Nc1cccc2ccc(CO)cc12", "product": "Nc1cc[c]c2ccc(CO)cc12 + [H]", "bond_dissociation_enthalpy_kj_per_mol": 476.6}

{"substituent": "carbamoyl", "molecule": "C=CCNC(=O)c1cccc(C(N)=O)c1", "product": "C=C[CH]NC(=O)c1cccc(C(N)=O)c1 + [H]", "bond_dissociation_enthalpy_kj_per_mol": 331.5}
{"substituent": "methoxycarbonyl", "molecule": "C=CCNC(=O)c1cccc(C(=O)OC)c1", "product": "C=C[CH]NC(=O)c1cccc(C(=O)OC)c1 + [H]", "bond_dissociation_enthalpy_kj_per_mol": 332.4}
{"substituent": "nitro", "molecule": "C=CCNC(=O)c1cccc([N+](=O)[O-])c1", "product": "C=C[CH]NC(=O)c1cccc([N+](=O)[O-])c1 + [H]", "bond_dissociation_enthalpy_kj_per_mol": 332.7}
{"substituent": "carboxy", "molecule": "C=CCNC(=O)c1cccc(C(=O)O)c1", "product": "C=C[CH]NC(=O)c1cccc(C(=O)O)c1 + [H]", "bond_dissociation_enthalpy_kj_per_mol": 330.9}
{"substituent": "cyano", "molecule": "C=CCNC(=O)c1cccc(C#N)c1", "product": "C=C[CH]NC(=O)c1cccc(C#N)c1 + [H]", "bond_dissociation_enthalpy_kj_per_mol": 332.8}
{"substituent": "methylthio", "molecule": "C=CCNC(=O)c1cccc(SC)c1", "product": "C=C[CH]NC(=O)c1cccc(SC)c1 + [H]", "bond_dissociation_enthalpy_kj_per_mol": 330.2}
{"substituent": "phenyl", "molecule": "C=CCNC(=O)c1cccc(-c2ccccc2)c1", "product": "C=C[CH]NC(=O)c1cccc(-c2ccccc2)c1 + [H]", "bond_dissociation_enthalpy_kj_per_mol": 331.1}
{"substituent": "trifluoromethyl", "molecule": "C=CCNC(=O)c1cccc(C(F)(F)F)c1", "product": "C=C[CH]NC(=O)c1cccc(C(F)(F)F)c1 + [H]", "bond_dissociation_enthalpy_kj_per_mol": 332.3}
{"substituent": "hydroxy", "molecule": "C=CCNC(=O)c1cccc(O)c1", "product": "C=C[CH]NC(=O)c1cccc(O)c1 + [H]", "bond_dissociation_enthalpy_kj_per_mol": 333.6}
{"substituent": "acetyl", "molecule": "C=CCNC(=O)c1cccc(C(C)=O)c1", "product": "C=C[CH]NC(=O)c1cccc(C(C)=O)c1 + [H]", "bond_dissociation_enthalpy_kj_per_mol": 332.3}
{"substituent": "tert-butyl", "molecule": "C=CCNC(=O)c1cccc(C(C)(C)C)c1", "product": "C=C[CH]NC(=O)c1cccc(C(C)(C)C)c1 + [H]", "bond_dissociation_enthalpy_kj_per_mol": 330.4}
{"substituent": "isopropyl", "molecule": "C=CCNC(=O)c1cccc(C(C)C)c1", "product": "C=C[CH]NC(=O)c1cccc(C(C)C)c1 + [H]", "bond_dissociation_enthalpy_kj_per_mol": 330.9}

{"substituent": "hydroxy", "molecule": "CC(C)(C)c1cccc(C(=O)NCO)c1", "product": "CC(C)(C)c1cccc([C]=O)c1 + [NH]CO", "bond_dissociation_enthalpy_kj_per_mol": 408.4}
{"substituent": "mercapto", "molecule": "CC(C)(C)c1cccc(C(=O)NCS)c1", "product": "CC(C)(C)c1cccc([C]=O)c1 + [NH]CS", "bond_dissociation_enthalpy_kj_per_mol": 402.4}
{"substituent": "chloro", "molecule": "CC(C)(C)c1cccc(C(=O)NCCl)c1", "product": "CC(C)(C)c1cccc([C]=O)c1 + [NH]CCl", "bond_dissociation_enthalpy_kj_per_mol": 399.4}
{"substituent": "H", "molecule": "CNC(=O)c1cccc(C(C)(C)C)c1", "product": "C[NH] + CC(C)(C)c1cccc([C]=O)c1", "bond_dissociation_enthalpy_kj_per_mol": 401.6}
{"substituent": "methylthio", "molecule": "CSCNC(=O)c1cccc(C(C)(C)C)c1", "product": "CSC[NH] + CC(C)(C)c1cccc([C]=O)c1", "bond_dissociation_enthalpy_kj_per_mol": 404.0}
{"substituent": "hydroxymethyl", "molecule": "CC(C)(C)c1cccc(C(=O)NCCO)c1", "product": "CC(C)(C)c1cccc([C]=O)c1 + [NH]CCO", "bond_dissociation_enthalpy_kj_per_mol": 404.1}
{"substituent": "ethynyl", "molecule": "C#CCNC(=O)c1cccc(C(C)(C)C)c1", "product": "C#CC[NH] + CC(C)(C)c1cccc([C]=O)c1", "bond_dissociation_enthalpy_kj_per_mol": 402.6}
{"substituent": "acetyl", "molecule": "CC(=O)CNC(=O)c1cccc(C(C)(C)C)c1", "product": "CC(=O)C[NH] + CC(C)(C)c1cccc([C]=O)c1", "bond_dissociation_enthalpy_kj_per_mol": 408.3}
{"substituent": "methylsulfonyl", "molecule": "CC(C)(C)c1cccc(C(=O)NCS(C)(=O)=O)c1", "product": "CC(C)(C)c1cccc([C]=O)c1 + CS(=O)(=O)C[NH]", "bond_dissociation_enthalpy_kj_per_mol": 410.2}
{"substituent": "bromo", "molecule": "CC(C)(C)c1cccc(C(=O)NCBr)c1", "product": "CC(C)(C)c1cccc([C]=O)c1 + [NH]CBr", "bond_dissociation_enthalpy_kj_per_mol": 402.6}
{"substituent": "methoxy", "molecule": "COCNC(=O)c1cccc(C(C)(C)C)c1", "product": "COC[NH] + CC(C)(C)c1cccc([C]=O)c1", "bond_dissociation_enthalpy_kj_per_mol": 404.4}
{"substituent": "dimethylamino", "molecule": "CN(C)CNC(=O)c1cccc(C(C)(C)C)c1", "product": "CN(C)C[NH] + CC(C)(C)c1cccc([C]=O)c1", "bond_dissociation_enthalpy_kj_per_mol": 404.7}